Computed geometry of C=C[C@H](O/C=C\CF)S(C)(=O)=O, C7H11FO3S (gas phase, Å, at the energy minimum):

Rotational constants (GHz): 1.185, 0.524, 0.447

23
C=C[C@H](O/C=C\CF)S(C)(=O)=O
C 1.1560 -1.2864 -2.1475
C 0.0335 -1.7031 -1.5671
C -0.8023 -0.8492 -0.6729
O -0.2290 0.4184 -0.5198
C -1.0578 1.4216 -0.0894
C -0.5734 2.6147 0.2461
C 0.8740 2.9516 0.2346
F 1.3358 3.1227 1.5413
S -1.0092 -1.6355 0.9578
C 0.6025 -1.5341 1.6649
O -1.3438 -3.0095 0.7226
O -1.8919 -0.7966 1.7154
H 1.5240 -0.2816 -2.0047
H 1.7186 -1.9506 -2.7860
H -0.3351 -2.7102 -1.7052
H -1.8352 -0.7885 -1.0358
H -2.1100 1.1772 -0.0491
H -1.2797 3.3679 0.5614
H 1.4628 2.1568 -0.2171
H 1.0627 3.8870 -0.2895
H 1.3063 -2.0504 1.0186
H 0.8661 -0.4883 1.7938
H 0.5252 -2.0338 2.6277